# Conformers (calculated, isolated molecules, atoms numbered as in the SMILES, hydrogens last, from a machine-learned potential, ±0.4 kJ/mol)

## c1csc(CO[C@]23CCSC[C@@H]2CCN3)c1

conformer: shape | energy above the lowest (kJ/mol)
1: S3-C4-C5-O6 -51°; C4-C5-O6-C7 -94°; C5-O6-C7-C8 -76°; O6 on C7 axial; N15 on C7 equatorial; C13 on C12 equatorial | 0.0
2: S3-C4-C5-O6 59°; C4-C5-O6-C7 102°; C5-O6-C7-C8 -68°; O6 on C7 axial; N15 on C7 equatorial; C13 on C12 equatorial | 0.4
3: S3-C4-C5-O6 -59°; C4-C5-O6-C7 -170°; C5-O6-C7-C8 -66°; O6 on C7 axial; N15 on C7 equatorial; C13 on C12 equatorial | 1.3
4: S3-C4-C5-O6 -47°; C4-C5-O6-C7 170°; C5-O6-C7-C8 -74°; O6 on C7 axial; N15 on C7 equatorial; C13 on C12 equatorial | 1.7
5: S3-C4-C5-O6 -74°; C4-C5-O6-C7 -159°; C5-O6-C7-C8 -65°; O6 on C7 axial; N15 on C7 equatorial; C13 on C12 equatorial | 1.7

## c1csc(/N=N/C2CCCCCCC2)c1

1: S3-C4-N5-N6 0°; N5-N6-C7-C8 -115° | 0.0
2: S3-C4-N5-N6 -178°; N5-N6-C7-C8 -102° | 5.0
3: S3-C4-N5-N6 178°; N5-N6-C7-C8 -133° | 5.2
4: S3-C4-N5-N6 179°; N5-N6-C7-C8 132° | 6.6

## c1csc(NC[C@H]2COC[C@]34OCCCN[C@H]3CNC[C@H]24)c1

1: S3-C4-N5-C6 161°; C4-N5-C6-C7 -159°; N5-C6-C7-C8 -62°; hydrogen bond N5-H···O12 1.89 Å | 0.0
2: S3-C4-N5-C6 -169°; C4-N5-C6-C7 65°; N5-C6-C7-C8 59°; C6 on C7 equatorial; O12 on C11 equatorial; C17 on C11 axial; C20 on C21 equatorial; C10 on C11 equatorial; O12 on C11 axial; N16 on C17 equatorial; C7 on C21 axial | 3.1
3: S3-C4-N5-C6 -42°; C4-N5-C6-C7 -60°; N5-C6-C7-C8 -161°; hydrogen bond N5-H···O12 2.22 Å | 18.5
4: S3-C4-N5-C6 36°; C4-N5-C6-C7 61°; N5-C6-C7-C8 76° | 24.5
5: S3-C4-N5-C6 165°; C4-N5-C6-C7 -163°; N5-C6-C7-C8 -60°; hydrogen bond N5-H···O12 1.86 Å | 28.4

## c1csc(NC[C@H]2COC[C@]34OCCCN[C@H]3CNC[C@@H]24)c1

1: S3-C4-N5-C6 176°; C4-N5-C6-C7 83°; N5-C6-C7-C8 75° | 0.0
2: S3-C4-N5-C6 -173°; C4-N5-C6-C7 -175°; N5-C6-C7-C8 75° | 2.8
3: S3-C4-N5-C6 171°; C4-N5-C6-C7 -176°; N5-C6-C7-C8 82° | 6.2
4: S3-C4-N5-C6 176°; C4-N5-C6-C7 -93°; N5-C6-C7-C8 67° | 7.2
5: S3-C4-N5-C6 -23°; C4-N5-C6-C7 -173°; N5-C6-C7-C8 -61°; hydrogen bond N5-H···O12 1.86 Å | 8.8

## c1csc(NC[C@H]2COC[C@]34OCCCN[C@@H]3CNC[C@@H]24)c1

1: S3-C4-N5-C6 177°; C4-N5-C6-C7 83°; N5-C6-C7-C8 76° | 0.0
2: S3-C4-N5-C6 1°; C4-N5-C6-C7 83°; N5-C6-C7-C8 76° | 1.9
3: S3-C4-N5-C6 166°; C4-N5-C6-C7 -170°; N5-C6-C7-C8 -20°; hydrogen bond N5-H···O9 2.19 Å | 2.4
4: S3-C4-N5-C6 171°; C4-N5-C6-C7 -174°; N5-C6-C7-C8 82° | 5.4
5: S3-C4-N5-C6 -172°; C4-N5-C6-C7 -178°; N5-C6-C7-C8 63° | 7.9

## c1csc(O[C@H]2CN[C@H]3Cc4snnc4[C@H]32)n1

1: S3-C4-O5-C6 177°; C4-O5-C6-C7 173° | 0.0
2: S3-C4-O5-C6 179°; C4-O5-C6-C7 82° | 2.1
3: S3-C4-O5-C6 155°; C4-O5-C6-C7 164° | 3.5
4: S3-C4-O5-C6 175°; C4-O5-C6-C7 77° | 5.9
5: S3-C4-O5-C6 -173°; C4-O5-C6-C7 -50°; hydrogen bond N8-H···N17 2.16 Å | 7.6